A distorted molecule, calculated positions (Å), relaxed positions (Å), forces (kcal/mol/Å, ±0.2) and work on the way back, half of force times distance (kcal/mol). Atoms in the order of the SMILES, hydrogens last

## CP(C)C[C@@H](S)C(=O)O

| atom | x (Å) | y (Å) | z (Å) | x0 (Å) | y0 (Å) | z0 (Å) | Fx (kcal/mol/Å) | Fy (kcal/mol/Å) | Fz (kcal/mol/Å) | work (kcal/mol) |
| --- | --- | --- | --- | --- | --- | --- | --- | --- | --- | --- |
| C1 | -2.059 | -1.015 | 0.200 | -2.045 | -1.113 | 0.077 | -57.5 | -161.1 | -69.1 | 11.7 |
| P2 | -1.152 | 0.440 | 0.423 | -1.198 | 0.483 | 0.418 | 8.1 | 69.8 | -6.6 | 1.3 |
| C3 | -2.242 | 1.534 | -0.652 | -2.166 | 1.575 | -0.696 | 16.4 | 55.7 | -38.3 | 2.6 |
| C4 | 0.429 | 0.329 | -0.793 | 0.287 | 0.256 | -0.663 | -130.4 | -311.2 | 67.1 | 25.0 |
| C5 | 1.348 | -0.567 | 0.106 | 1.373 | -0.531 | 0.050 | -6.0 | -4.5 | -90.4 | 2.4 |
| S6 | 2.750 | -1.094 | -0.947 | 2.641 | -1.011 | -1.173 | -39.7 | 42.2 | -87.7 | 13.8 |
| C7 | 2.024 | 0.204 | 1.021 | 2.043 | 0.301 | 1.120 | 76.3 | 215.9 | 115.1 | 16.9 |
| O8 | 2.172 | 1.510 | 1.013 | 2.088 | 1.500 | 1.149 | -23.4 | -122.0 | -15.1 | 0.6 |
| O9 | 2.580 | -0.441 | 2.053 | 2.630 | -0.482 | 2.048 | 32.5 | 14.4 | 60.1 | 0.4 |
| H10 | -1.520 | -1.944 | 0.607 | -1.485 | -1.933 | 0.524 | -13.8 | 32.4 | 4.7 | -0.3 |
| H11 | -2.133 | -1.532 | -0.945 | -2.155 | -1.298 | -0.992 | 7.4 | 45.0 | 49.8 | 4.0 |
| H12 | -3.209 | -1.237 | 0.472 | -3.033 | -1.100 | 0.538 | 61.1 | 32.4 | 0.7 | 7.6 |
| H13 | -2.182 | 1.188 | -1.769 | -2.214 | 1.179 | -1.712 | -10.7 | 5.8 | 45.8 | 1.5 |
| H14 | -1.667 | 2.677 | -0.775 | -1.713 | 2.563 | -0.718 | -46.1 | -70.2 | 18.3 | 5.6 |
| H15 | -3.371 | 1.592 | -0.282 | -3.180 | 1.676 | -0.308 | 60.1 | 1.8 | -17.9 | 6.0 |
| H16 | 0.566 | 1.214 | -0.936 | 0.677 | 1.243 | -0.918 | 61.9 | 227.5 | -43.9 | 6.3 |
| H17 | -0.097 | -0.318 | -1.604 | 0.001 | -0.254 | -1.586 | 35.5 | 31.9 | 19.3 | 2.9 |
| H18 | 0.990 | -1.450 | 0.565 | 0.982 | -1.441 | 0.503 | -27.2 | -15.7 | 3.3 | -0.1 |
| H19 | 3.457 | -1.787 | -0.216 | 3.399 | -1.726 | -0.331 | 41.4 | -47.4 | 63.1 | -6.3 |
| H20 | 3.051 | 0.204 | 2.787 | 3.065 | 0.113 | 2.670 | -45.8 | -42.8 | -78.3 | 6.2 |

Sum of the work: 108.3 kcal/mol. Energy above the relaxed shape: 110.5 kcal/mol